Calculated positions (Å), molecules relaxed and distorted. Atoms in the order of the SMILES, hydrogens last

**C(/C=C\c1ccco1)=C/C=C/c1ccncc1**

0.331 eV higher:
30
positions
C 0.393 1.094 0.941
C 1.632 0.415 0.645
C 2.860 0.713 1.132
C 3.265 1.749 2.045
C 4.510 2.049 2.525
C 4.357 3.169 3.394
C 3.036 3.470 3.382
O 2.409 2.689 2.633
C -0.820 0.761 0.437
C -1.106 -0.315 -0.479
C -2.353 -0.570 -0.923
C -2.739 -1.634 -1.845
C -4.077 -1.774 -2.217
C -4.446 -2.785 -3.094
N -3.589 -3.660 -3.624
C -2.307 -3.525 -3.266
C -1.839 -2.550 -2.398
H 0.441 1.933 1.619
H 1.589 -0.424 -0.037
H 3.689 0.100 0.805
H 5.418 1.524 2.283
H 5.121 3.680 3.951
H 2.445 4.223 3.870
H -1.672 1.357 0.744
H -0.286 -0.935 -0.817
H -3.162 0.064 -0.572
H -4.826 -1.098 -1.826
H -5.482 -2.897 -3.388
H -1.618 -4.238 -3.698
H -0.785 -2.516 -2.163

Relaxed:
30
positions
C 0.393 1.094 0.941
C 1.632 0.415 0.645
C 2.860 0.713 1.132
C 3.265 1.749 2.045
C 4.510 2.049 2.525
C 4.357 3.169 3.394
C 3.036 3.470 3.382
O 2.354 2.621 2.568
C -0.820 0.761 0.437
C -1.106 -0.315 -0.479
C -2.353 -0.570 -0.923
C -2.739 -1.634 -1.845
C -4.077 -1.774 -2.217
C -4.446 -2.785 -3.094
N -3.589 -3.660 -3.624
C -2.307 -3.525 -3.266
C -1.839 -2.550 -2.398
H 0.441 1.933 1.619
H 1.589 -0.424 -0.037
H 3.689 0.100 0.805
H 5.418 1.524 2.283
H 5.121 3.680 3.951
H 2.445 4.223 3.870
H -1.672 1.357 0.744
H -0.286 -0.935 -0.817
H -3.162 0.064 -0.572
H -4.826 -1.098 -1.826
H -5.482 -2.897 -3.388
H -1.618 -4.238 -3.698
H -0.785 -2.516 -2.163

**COC(C)(Br)OC**

Relaxed:
16
positions
C -1.622 1.205 0.270
O -0.823 0.235 -0.395
C 0.380 -0.072 0.173
C 1.269 1.088 0.537
Br -0.011 -1.052 1.973
O 1.062 -0.921 -0.625
C 0.320 -2.015 -1.163
H -2.579 1.198 -0.240
H -1.758 0.931 1.315
H -1.177 2.196 0.195
H 1.462 1.662 -0.370
H 0.807 1.720 1.288
H 2.204 0.700 0.929
H -0.411 -1.667 -1.886
H 1.055 -2.653 -1.644
H -0.177 -2.556 -0.359

1.510 eV higher:
16
positions
C -1.620 1.183 0.264
O -0.817 0.221 -0.339
C 0.355 -0.096 0.231
C 1.292 1.099 0.466
Br -0.049 -1.079 2.038
O 0.945 -0.999 -0.595
C 0.376 -1.972 -1.131
H -2.546 1.229 -0.209
H -1.724 0.960 1.344
H -1.241 2.258 0.178
H 1.436 1.636 -0.361
H 0.842 1.698 1.277
H 2.220 0.722 0.942
H -0.503 -1.690 -1.942
H 1.070 -2.692 -1.659
H -0.274 -2.621 -0.385

**C=CCCC(=O)OCC#N**

Relaxed:
19
positions
C 3.141 0.239 -1.462
C 2.035 -0.310 -0.961
C 0.712 -0.312 -1.662
C -0.343 0.500 -0.918
C -0.718 -0.110 0.402
O -0.508 -1.237 0.755
O -1.377 0.792 1.180
C -1.843 0.269 2.418
C -3.079 -0.504 2.236
N -4.062 -1.093 2.100
H 4.073 0.223 -0.918
H 3.139 0.713 -2.435
H 2.067 -0.786 0.013
H 0.351 -1.336 -1.768
H 0.830 0.105 -2.662
H -1.266 0.559 -1.499
H -0.015 1.525 -0.747
H -1.090 -0.367 2.877
H -2.047 1.129 3.049

2.881 eV higher:
19
positions
C 3.197 0.137 -1.503
C 1.962 -0.234 -1.032
C 0.763 -0.313 -1.748
C -0.342 0.426 -0.945
C -0.721 -0.111 0.342
O -0.450 -1.315 0.839
O -1.512 0.709 1.237
C -1.902 0.299 2.381
C -3.056 -0.497 2.237
N -3.959 -1.141 2.120
H 4.114 0.200 -0.877
H 3.218 0.702 -2.431
H 1.959 -0.769 -0.026
H 0.364 -1.393 -1.835
H 0.890 0.155 -2.677
H -1.254 0.494 -1.277
H -0.061 1.495 -0.736
H -1.026 -0.404 2.930
H -2.037 1.168 3.079

**O=C1NC(=O)[C@H](CCl)[C@H]1F**

0.433 eV higher:
15
positions
O -1.404 -2.464 -1.207
C -0.862 -1.625 -0.583
N -0.872 -1.426 0.751
C -0.011 -0.415 1.255
O 0.042 -0.095 2.434
C 0.623 0.248 0.043
C 0.692 1.757 0.217
Cl -0.971 2.336 0.276
C -0.085 -0.337 -1.135
F 0.804 -0.733 -2.159
H -1.324 -2.072 1.396
H 1.694 -0.118 0.030
H 1.236 2.242 -0.614
H 1.127 1.972 1.177
H -0.857 0.422 -1.596

Relaxed:
15
positions
O -1.376 -2.411 -1.232
C -0.848 -1.537 -0.604
N -0.806 -1.431 0.777
C -0.002 -0.411 1.251
O 0.169 -0.129 2.405
C 0.642 0.255 0.041
C 0.682 1.760 0.178
Cl -0.968 2.440 0.226
C -0.113 -0.313 -1.152
F 0.725 -0.676 -2.176
H -1.284 -2.075 1.388
H 1.670 -0.115 -0.009
H 1.195 2.220 -0.661
H 1.164 2.037 1.110
H -0.851 0.389 -1.541